## Computed enthalpies of isomers (gas phase, 298.15 K)

### C7H16N2 (±0.008 eV)

isomer: relative enthalpy (eV)
- NC[C@@H]1CC[C@@H](CN)C1: 0.000
- NC[C@@H]1CC[C@H](CN)C1: 0.006

### C8H11NO2S (±0.01 eV)

- O=C1NC(=O)[C@@H](C2CCC2)[C@@H]1S: 0.000
- O=C1NC(=O)[C@@H](C2CCC2)[C@H]1S: 0.041

### C13H9NO4 (±0.03 eV)

- O=C(O)c1ccc(OC(=O)c2ccncc2)cc1: 0.000
- O=C(O)c1ccc(-c2ccc([N+](=O)[O-])cc2)cc1: 2.413
- O=C(O)c1cccc(-c2ccc([N+](=O)[O-])cc2)c1: 2.414
- O=C=C(Cc1ccco1)c1ccc([N+](=O)[O-])cc1: 4.718

### C13H15F3 (±0.011 eV)

- CC(C)C/C=C/c1cccc(C(F)(F)F)c1: 0.000
- CC(C)C/C=C\c1cccc(C(F)(F)F)c1: 0.082

### C8H9F3O2 (±0.01 eV)

- C=C[C@@H](C=O)OC/C=C/C(F)(F)F: 0.000
- C=C[C@@H](C=O)OC/C=C\C(F)(F)F: 0.142

### C14H19NO (±0.011 eV)

- C=C(CO/C=C\Cc1ccccc1)N(C)C: 0.000
- C=C(CO/C=C/Cc1ccccc1)N(C)C: 0.000